Geometry (calculated, gas phase, Å, at the energy minimum)

**COc1ccc(-c2ccc(F)[nH]2)cc1, C11H10FNO**

24
COc1ccc(-c2ccc(F)[nH]2)cc1
C 0.27 -0.49 -4.45
O 1.19 -0.67 -3.39
C 0.75 -0.41 -2.14
C 1.68 -0.61 -1.11
C 1.32 -0.36 0.20
C 0.03 0.07 0.54
C -0.35 0.32 1.92
C -1.26 1.20 2.47
C -1.23 1.06 3.89
C -0.29 0.09 4.14
F 0.12 -0.44 5.28
N 0.25 -0.35 2.97
C -0.89 0.25 -0.50
C -0.54 0.02 -1.83
H 0.81 -0.74 -5.36
H -0.07 0.54 -4.50
H -0.59 -1.15 -4.34
H 2.67 -0.93 -1.37
H 2.07 -0.48 0.98
H -1.85 1.90 1.92
H -1.79 1.59 4.63
H 0.87 -1.13 2.89
H -1.90 0.56 -0.26
H -1.28 0.17 -2.60

Rotational constants (GHz): 2.695, 0.282, 0.259

**COc1ccc(-c2ccc(O)[nH]2)cc1, C11H11NO2**

25
COc1ccc(-c2ccc(O)[nH]2)cc1
C 0.90 4.47 -1.07
O -0.32 3.75 -1.04
C -0.24 2.44 -0.69
C 0.94 1.77 -0.37
C 0.90 0.42 -0.04
C -0.30 -0.29 -0.01
C -0.35 -1.70 0.33
C -1.25 -2.69 0.00
C -0.82 -3.91 0.59
C 0.34 -3.62 1.27
O 1.19 -4.36 2.02
N 0.63 -2.31 1.10
C -1.48 0.40 -0.33
C -1.45 1.74 -0.68
H 1.38 4.49 -0.09
H 0.64 5.49 -1.36
H 1.59 4.05 -1.81
H 1.89 2.28 -0.39
H 1.83 -0.09 0.17
H -2.11 -2.55 -0.63
H -1.29 -4.88 0.52
H 0.82 -5.24 2.11
H 1.36 -1.83 1.60
H -2.42 -0.12 -0.29
H -2.36 2.27 -0.92

Rotational constants (GHz): 2.487, 0.292, 0.264